# Conformers, calculated (isolated molecules, atoms numbered as in the SMILES, hydrogens last, from a machine-learned potential, ±0.4 kJ/mol)

## CN(CC(=O)O[C@H]1CCOCO1)c1onnc1C[C@H](O)Cl

conformer	shape	energy above the lowest (kJ/mol)
1	C1-N2-C3-C4 -87°; N2-C3-C4-O5 -159°; C3-C4-O6-C7 -179°; C4-O6-C7-C8 83°; C1-N2-C13-O14 -10°; O6 on C7 axial	0.0
2	C1-N2-C3-C4 -74°; N2-C3-C4-O5 -2°; C3-C4-O6-C7 172°; C4-O6-C7-C8 159°; C1-N2-C13-O14 165°; O6 on C7 equatorial; hydrogen bond O20-H···N16 2.05 Å	9.8
3	C1-N2-C3-C4 81°; N2-C3-C4-O5 -11°; C3-C4-O6-C7 180°; C4-O6-C7-C8 83°; C1-N2-C13-O14 19°; O6 on C7 equatorial	11.9
4	C1-N2-C3-C4 73°; N2-C3-C4-O5 3°; C3-C4-O6-C7 175°; C4-O6-C7-C8 84°; C1-N2-C13-O14 37°; O6 on C7 axial	16.2
5	C1-N2-C3-C4 76°; N2-C3-C4-O5 -8°; C3-C4-O6-C7 -180°; C4-O6-C7-C8 83°; C1-N2-C13-O14 -155°; O6 on C7 equatorial	22.2

## CN(CC(=O)O[C@H]1CCOCO1)c1onnc1C[C@@H](O)Cl

conformer	shape	energy above the lowest (kJ/mol)
1	C1-N2-C3-C4 -85°; N2-C3-C4-O5 -159°; C3-C4-O6-C7 178°; C4-O6-C7-C8 156°; C1-N2-C13-O14 -16°; O6 on C7 equatorial; hydrogen bond O20-H···N16 1.98 Å	0.0
2	C1-N2-C3-C4 77°; N2-C3-C4-O5 -11°; C3-C4-O6-C7 178°; C4-O6-C7-C8 82°; C1-N2-C13-O14 -164°; O6 on C7 axial; hydrogen bond O20-H···N16 2.06 Å	2.1
3	C1-N2-C3-C4 79°; N2-C3-C4-O5 -12°; C3-C4-O6-C7 178°; C4-O6-C7-C8 82°; C1-N2-C13-O14 -163°; O6 on C7 axial	3.1
4	C1-N2-C3-C4 75°; N2-C3-C4-O5 -7°; C3-C4-O6-C7 176°; C4-O6-C7-C8 157°; C1-N2-C13-O14 -158°; O6 on C7 equatorial	11.9
5	C1-N2-C3-C4 78°; N2-C3-C4-O5 -4°; C3-C4-O6-C7 180°; C4-O6-C7-C8 85°; C1-N2-C13-O14 6°; O6 on C7 equatorial; hydrogen bond O20-H···N16 1.98 Å	14.8

## CN(CC(=O)OCC[C@H]1CCCCN1)C1CCCCC1

conformer	shape	energy above the lowest (kJ/mol)
1	C1-N2-C3-C4 84°; N2-C3-C4-O5 -95°; C3-C4-O6-C7 -167°; C4-O6-C7-C8 75°; O6-C7-C8-C9 46°; C8 on C9 equatorial; N2 on C15 equatorial	0.0
2	C1-N2-C3-C4 79°; N2-C3-C4-O5 175°; C3-C4-O6-C7 163°; C4-O6-C7-C8 -123°; O6-C7-C8-C9 77°; C8 on C9 equatorial; N2 on C15 equatorial	1.5
3	C1-N2-C3-C4 70°; N2-C3-C4-O5 -150°; C3-C4-O6-C7 178°; C4-O6-C7-C8 81°; O6-C7-C8-C9 179°; C8 on C9 equatorial; N2 on C15 equatorial	1.6
4	C1-N2-C3-C4 -78°; N2-C3-C4-O5 -114°; C3-C4-O6-C7 177°; C4-O6-C7-C8 -175°; O6-C7-C8-C9 -86°; C8 on C9 equatorial; N2 on C15 equatorial	5.0
5	C1-N2-C3-C4 146°; N2-C3-C4-O5 -33°; C3-C4-O6-C7 174°; C4-O6-C7-C8 169°; O6-C7-C8-C9 -86°; C8 on C9 equatorial; N2 on C15 equatorial	8.5

## CN(CC(=O)c1cccnc1)c1cnc2cccnc2c1

conformer	shape	energy above the lowest (kJ/mol)
1	C1-N2-C3-C4 -77°; N2-C3-C4-O5 7°; C3-C4-C6-C7 177°; C1-N2-C12-C13 -21°	0.0
2	C1-N2-C3-C4 -79°; N2-C3-C4-O5 9°; C3-C4-C6-C7 174°; C1-N2-C12-C13 -22°	0.0
3	C1-N2-C3-C4 -80°; N2-C3-C4-O5 4°; C3-C4-C6-C7 176°; C1-N2-C12-C13 168°	0.0
4	C1-N2-C3-C4 -77°; N2-C3-C4-O5 8°; C3-C4-C6-C7 -4°; C1-N2-C12-C13 -23°	3.5

## CN(CC(=O)c1nnon1)c1cc(Cc2oncc2NN)nnn1

conformer	shape	energy above the lowest (kJ/mol)
1	C1-N2-C3-C4 -86°; N2-C3-C4-O5 8°; C3-C4-C6-N7 178°; C1-N2-C11-C12 -13°; C12-C13-C14-C15 57°	0.0
2	C1-N2-C3-C4 -92°; N2-C3-C4-O5 17°; C3-C4-C6-N7 -170°; C1-N2-C11-C12 166°; C12-C13-C14-C15 -35°	3.7
3	C1-N2-C3-C4 86°; N2-C3-C4-O5 -14°; C3-C4-C6-N7 180°; C1-N2-C11-C12 15°; C12-C13-C14-C15 -70°	4.7
4	C1-N2-C3-C4 -91°; N2-C3-C4-O5 14°; C3-C4-C6-N7 -174°; C1-N2-C11-C12 165°; C12-C13-C14-C15 -40°	6.8
5	C1-N2-C3-C4 -114°; N2-C3-C4-O5 -162°; C3-C4-C6-N7 -151°; C1-N2-C11-C12 -2°; C12-C13-C14-C15 87°; hydrogen bond N20-H···N22 2.30 Å	8.7

## CN(C[C@H](C(F)F)[C@H](OC(=O)O)OC(F)(F)F)c1ccccc1

conformer	shape	energy above the lowest (kJ/mol)
1	C1-N2-C3-C4 101°; N2-C3-C4-C5 -80°; C3-C4-C5-F6 57°; C3-C4-C8-O9 -68°; C4-C8-O9-C10 133°	0.0
2	C1-N2-C3-C4 115°; N2-C3-C4-C5 -64°; C3-C4-C5-F6 -180°; C3-C4-C8-O9 49°; C4-C8-O9-C10 153°	2.2
3	C1-N2-C3-C4 95°; N2-C3-C4-C5 64°; C3-C4-C5-F6 71°; C3-C4-C8-O9 70°; C4-C8-O9-C10 138°	3.0
4	C1-N2-C3-C4 -88°; N2-C3-C4-C5 -63°; C3-C4-C5-F6 166°; C3-C4-C8-O9 -58°; C4-C8-O9-C10 129°	4.0
5	C1-N2-C3-C4 117°; N2-C3-C4-C5 -61°; C3-C4-C5-F6 -66°; C3-C4-C8-O9 -180°; C4-C8-O9-C10 80°	11.8